## Conformers, computed (isolated molecules, atoms numbered as in the SMILES, hydrogens last, ±0.4 kJ/mol)

### CCc1oncc1N(C)[C@H]1NCC[C@@H]2CC[C@H]21

| conformer | shape | energy above the lowest (kJ/mol) |
| --- | --- | --- |
| 1 | C1-C2-C3-O4 65°; C6-C7-N8-C9 -65°; C7-N8-C10-N11 36°; N8 on C10 axial; C15 on C14 equatorial; C16 on C17 equatorial | 0.00 |
| 2 | C1-C2-C3-O4 -55°; C6-C7-N8-C9 -67°; C7-N8-C10-N11 37°; N8 on C10 axial; C15 on C14 equatorial; C16 on C17 equatorial | 0.10 |
| 3 | C1-C2-C3-O4 -128°; C6-C7-N8-C9 76°; C7-N8-C10-N11 180°; N8 on C10 axial; C15 on C14 equatorial; C16 on C17 equatorial | 3.64 |
| 4 | C1-C2-C3-O4 -79°; C6-C7-N8-C9 -103°; C7-N8-C10-N11 -175°; N8 on C10 axial; C15 on C14 equatorial; C16 on C17 equatorial | 5.10 |
| 5 | C1-C2-C3-O4 107°; C6-C7-N8-C9 -82°; C7-N8-C10-N11 -179°; N8 on C10 axial; C15 on C14 equatorial; C16 on C17 equatorial | 6.54 |

### N#CC(=O)c1cccc(/C=N/O)c1

| conformer | shape | energy above the lowest (kJ/mol) |
| --- | --- | --- |
| 1 | C2-C3-C5-C6 0°; C8-C9-C10-N11 0°; C10-N11-O12-H18 180° | 0.00 |
| 2 | C2-C3-C5-C6 -180°; C8-C9-C10-N11 1°; C10-N11-O12-H18 -180° | 0.68 |
| 3 | C2-C3-C5-C6 180°; C8-C9-C10-N11 -179°; C10-N11-O12-H18 180° | 1.12 |
| 4 | C2-C3-C5-C6 0°; C8-C9-C10-N11 179°; C10-N11-O12-H18 180° | 2.09 |

### CC(C)(C)[C@H]1CC[C@H]1c1ccc(F)cc1

| conformer | shape | energy above the lowest (kJ/mol) |
| --- | --- | --- |
| 1 | C1-C2-C5-C6 -55°; C7-C8-C9-C10 -157° | 0.00 |
| 2 | C1-C2-C5-C6 70°; C7-C8-C9-C10 9° | 2.67 |